Vibrations (computed, gas phase, harmonic)

NC[C@@H](O)/C=C\C(=O)Cl, C5H8ClNO2

Harmonic vibrations (cm^-1): 35, 72, 120, 164, 186, 259, 278, 305, 364, 443, 458, 505, 576, 589, 672, 785, 822, 843, 941, 983, 1008, 1015, 1067, 1090, 1137, 1179, 1236, 1303, 1330, 1358, 1387, 1416, 1460, 1500, 1660, 1672, 1802, 3025, 3045, 3100, 3173, 3224, 3518, 3608, 3726
Zero-point energy: 83.5 kcal/mol
Entropy at 298.15 K (vibrations below 60 cm^-1 counted as 60): 410.3 J/(mol K)
Rotational constants (GHz): 3.184, 0.620, 0.553

CC(=O)NC(=O)CCCO, C6H11NO3

Harmonic vibrations (cm^-1): 20, 53, 110, 115, 145, 180, 199, 282, 315, 330, 408, 435, 498, 551, 563, 596, 685, 695, 837, 842, 913, 950, 965, 1036, 1052, 1068, 1103, 1129, 1167, 1204, 1250, 1301, 1305, 1372, 1388, 1410, 1418, 1446, 1460, 1463, 1481, 1483, 1511, 1527, 1767, 1789, 3019, 3036, 3054, 3070, 3076, 3082, 3105, 3148, 3180, 3601, 3799
Zero-point energy: 110.1 kcal/mol
Entropy at 298.15 K (vibrations below 60 cm^-1 counted as 60): 433.2 J/(mol K)
Rotational constants (GHz): 2.869, 0.662, 0.620

CCCO[C@@H](C(=O)O[C@H]1CC[C@@H]1Br)N(CN)c1cncc(Cl)n1, C14H20BrClN4O3

Harmonic vibrations (cm^-1): 18, 22, 23, 30, 33, 50, 68, 82, 114, 115, 128, 136, 155, 166, 177, 181, 187, 214, 224, 263, 276, 290, 303, 325, 357, 363, 381, 407, 427, 464, 465, 486, 531, 555, 597, 637, 662, 681, 702, 756, 758, 781, 800, 821, 840, 863, 878, 893, 903, 916, 929, 933, 953, 975, 986, 992, 1011, 1033, 1039, 1088, 1096, 1101, 1109, 1140, 1143, 1152, 1168, 1188, 1190, 1207, 1212, 1230, 1231, 1248, 1254, 1275, 1279, 1290, 1303, 1310, 1319, 1344, 1367, 1382, 1385, 1408, 1415, 1417, 1433, 1441, 1450, 1487, 1488, 1494, 1503, 1507, 1514, 1517, 1524, 1564, 1610, 1647, 1803, 2996, 3037, 3039, 3050, 3061, 3086, 3087, 3092, 3095, 3108, 3115, 3129, 3129, 3130, 3156, 3166, 3198, 3219, 3505, 3600
Zero-point energy: 216.7 kcal/mol
Entropy at 298.15 K (vibrations below 60 cm^-1 counted as 60): 689.4 J/(mol K)
Rotational constants (GHz): 0.243, 0.110, 0.092